Calculated positions (nm), a relaxed molecule. Atoms in the order of the SMILES, hydrogens last

atom	x (nm)	y (nm)	z (nm)
N1	-0.1875	0.0510	0.3050
C2	-0.0849	0.0445	0.2520
C3	0.0424	0.0384	0.1806
C4	0.0412	0.1222	0.0518
O5	0.1678	0.1135	-0.0096
C6	-0.0747	0.0881	-0.0417
C7	-0.0969	-0.0588	-0.0784
C8	0.0081	-0.1233	-0.1663
O9	0.1264	-0.1470	-0.0889
H10	0.0644	-0.0657	0.1564
H11	0.1218	0.0749	0.2453
H12	0.0300	0.2270	0.0801
H13	0.1788	0.0219	-0.0387
H14	-0.0604	0.1466	-0.1328
H15	-0.1663	0.1245	0.0051
H16	-0.1101	-0.1200	0.0111
H17	-0.1912	-0.0647	-0.1329
H18	0.0315	-0.0586	-0.2513
H19	-0.0295	-0.2184	-0.2043
H20	0.1890	-0.1961	-0.1425

SMILES: N#CC[C@@H](O)CCCO